Relaxed molecules, calculated positions (Å). Atoms in no particular order

atom  x (Å)   y (Å)   z (Å)
H1    -1.929  0.397   -2.325
C2    1.100   -1.378  2.723
C3    -1.156  1.150   -2.463
C4    0.433   0.099   -0.783
H5    0.188   3.394   -1.720
C6    -0.345  1.361   -1.186
C7    -0.371  -1.150  -0.472
H8    -1.100  -2.623  -1.460
C9    0.684   2.465   -1.431
H10   1.376   -2.383  -0.342
H11   -0.737  -3.449  1.106
H12   -1.629  2.087   -2.760
C13   1.423   -0.931  4.074
H14   1.271   2.661   -0.532
O15   -0.221  -3.436  0.297
H16   -0.725  1.930   0.877
H17   1.370   2.185   -2.232
H18   -0.514  0.817   -3.279
H19   -1.219  -0.912  0.182
H20   2.113   -1.622  4.554
C21   -1.275  1.802   -0.057
C22   0.485   -2.193  0.258
H23   -2.073  1.080   0.115
H24   1.886   0.053   4.047
H25   1.027   0.344   0.101
H26   1.132   -0.161  -1.584
O27   -0.831  -1.724  -1.680
H28   -1.744  2.755   -0.307
C29   0.856   -1.750  1.601
H30   0.522   -0.866  4.683

Bonds of each atom but hydrogen, with their lengths:
C2: C13 1.459, C29 1.207
C3: H1 1.088, C6 1.527, H12 1.091, H18 1.090
C4: C6 1.536, C7 1.518, H25 1.093, H26 1.094
C6: C3 1.527, C4 1.536, C9 1.529, C21 1.528
C7: C4 1.518, H19 1.097, C22 1.534, O27 1.414
C9: H5 1.092, C6 1.529, H14 1.091, H17 1.091
C13: C2 1.459, H20 1.088, H24 1.088, H30 1.089
O15: H11 0.960, C22 1.430
C21: C6 1.528, H16 1.091, H23 1.090, H28 1.091
C22: C7 1.534, H10 1.091, O15 1.430, C29 1.462
O27: C7 1.414, H8 0.964
C29: C2 1.207, C22 1.462

Triple bond: C2#C29

SMILES: CC#C[C@@H](O)[C@H](O)CC(C)(C)C

Atoms in the order of the SMILES: C13, C2, C29, C22, O15, C7, O27, C4, C6, C9, C21, C3

atom  x (Å)   y (Å)   z (Å)
Cl1   -3.710  1.315   -0.657
C2    -1.544  -0.386  -0.690
C3    1.419   -0.363  -0.257
C4    0.411   0.371   0.602
H5    4.877   0.295   0.964
H6    -1.547  0.935   1.054
H7    1.187   -1.428  -0.245
C8    -3.062  -0.341  -0.778
H9    1.293   -0.057  -1.294
H10   -3.496  -0.914  0.038
C11   -0.922  0.358   0.388
H12   -3.367  -0.755  -1.731
C13   2.790   -0.132  0.188
H14   1.846   1.005   1.659
O15   -0.946  -1.084  -1.497
C16   3.892   0.108   0.616
O17   0.880   1.074   1.642

Bonds of each atom but hydrogen, with their lengths:
Cl1: C8 1.782
C2: C8 1.521, C11 1.450, O15 1.223
C3: C4 1.514, H7 1.090, H9 1.089, C13 1.460
C4: C3 1.514, C11 1.350, O17 1.340
C8: Cl1 1.782, C2 1.521, H10 1.087, H12 1.083
C11: C2 1.450, C4 1.350, H6 1.080
C13: C3 1.460, C16 1.206
O15: C2 1.223
C16: H5 1.061, C13 1.206
O17: C4 1.340, H14 0.969

Double bonds: C2=O15, C4=C11
Triple bond: C13#C16

SMILES: C#CC/C(O)=C\C(=O)CCl

Atoms in the order of the SMILES: C16, C13, C3, C4, O17, C11, C2, O15, C8, Cl1

atom  x (Å)   y (Å)   z (Å)
H1    -3.708  -1.145  -0.211
H2    2.489   -2.509  0.893
H3    0.129   0.403   -2.039
H4    0.131   -1.766  1.079
C5    0.851   -1.066  0.671
C6    0.437   0.378   0.786
C7    2.239   -1.508  0.564
H8    -1.368  -1.243  -0.865
H9    0.270   0.607   1.837
C10   -0.782  0.732   -0.088
H11   3.033   -0.776  0.577
H12   -1.304  1.570   0.378
C13   -0.099  1.228   -1.365
O14   2.554   1.595   0.773
C15   -1.753  -0.371  -0.346
C16   -3.037  -0.327  0.006
H17   -0.669  1.992   -1.886
O18   1.387   -1.462  -0.594
H19   -3.449  0.532   0.520
C20   1.514   1.314   0.251
O21   1.138   1.821   -0.941

Bonds of each atom but hydrogen, with their lengths:
C5: H4 1.084, C6 1.507, C7 1.461, O18 1.430
C6: C5 1.507, H9 1.089, C10 1.541, C20 1.524
C7: H2 1.083, C5 1.461, H11 1.080, O18 1.438
C10: C6 1.541, H12 1.092, C13 1.531, C15 1.492
C13: H3 1.089, C10 1.531, H17 1.086, O21 1.436
O14: C20 1.197
C15: H8 1.085, C10 1.492, C16 1.332
C16: H1 1.080, C15 1.332, H19 1.083
O18: C5 1.430, C7 1.438
C20: C6 1.524, O14 1.197, O21 1.349
O21: C13 1.436, C20 1.349

Double bonds: O14=C20, C15=C16

SMILES: C=C[C@@H]1COC(=O)[C@@H]1[C@@H]1CO1

Atoms in the order of the SMILES: C16, C15, C10, C13, O21, C20, O14, C6, C5, C7, O18

atom  x (Å)   y (Å)   z (Å)
O1    0.230   0.907   -2.105
H2    -1.266  2.073   1.112
H3    -2.126  -0.275  0.875
O4    0.285   1.522   2.376
H5    3.374   -2.054  0.419
H6    -0.816  -0.840  1.901
C7    -1.092  -0.088  1.161
C8    -0.536  0.415   -1.313
C9    -0.160  -0.200  -0.015
H10   -1.694  1.336   2.655
F11   -2.717  1.297   -0.957
C12   1.036   -0.820  0.116
H13   1.242   -1.262  1.086
C14   3.199   -1.673  -0.579
H15   1.915   -0.631  -1.877
C16   -2.040  0.406   -1.694
F17   -2.209  0.713   -2.965
C18   2.068   -1.022  -0.883
C19   -0.996  1.287   1.822
H20   0.922   1.537   1.658
H21   3.970   -1.832  -1.317
F22   -2.582  -0.797  -1.478

Bonds of each atom but hydrogen, with their lengths:
O1: C8 1.207
O4: C19 1.415, H20 0.960
C7: H3 1.089, H6 1.091, C9 1.505, C19 1.529
C8: O1 1.207, C9 1.485, C16 1.552
C9: C7 1.505, C8 1.485, C12 1.354
F11: C16 1.340
C12: C9 1.354, H13 1.086, C18 1.450
C14: H5 1.082, C18 1.340, H21 1.079
C16: C8 1.552, F11 1.340, F17 1.318, F22 1.337
F17: C16 1.318
C18: C12 1.450, C14 1.340, H15 1.079
C19: H2 1.093, O4 1.415, C7 1.529, H10 1.088
F22: C16 1.337

Double bonds: O1=C8, C9=C12, C14=C18

SMILES: C=C/C=C(/CCO)C(=O)C(F)(F)F

Atoms in the order of the SMILES: C14, C18, C12, C9, C7, C19, O4, C8, O1, C16, F11, F22, F17

atom  x (Å)   y (Å)   z (Å)
H1    0.170   -1.834  -0.990
N2    -1.783  1.795   -1.300
H3    -0.992  1.369   -1.768
H4    -1.441  0.925   1.369
H5    3.329   -0.821  1.662
C6    1.916   -0.939  0.072
H7    -3.398  1.273   -0.109
O8    -0.720  -1.457  -0.755
C9    -1.719  0.167   0.636
C10   -2.504  0.803   -0.519
H11   4.040   -1.127  0.061
H12   -2.836  0.018   -1.195
H13   0.906   0.540   1.334
C14   0.770   -0.230  0.592
H15   -2.355  -0.569  1.135
H16   3.446   0.494   0.504
C17   3.276   -0.577  0.601
O18   1.799   -1.828  -0.784
H19   -1.413  2.524   -0.705
C20   -0.488  -0.525  0.161

Bonds of each atom but hydrogen, with their lengths:
N2: H3 1.013, C10 1.454, H19 1.011
C6: C14 1.444, C17 1.503, O18 1.240
O8: H1 0.995, C20 1.327
C9: H4 1.090, C10 1.535, H15 1.093, C20 1.490
C10: N2 1.454, H7 1.090, C9 1.535, H12 1.088
C14: C6 1.444, H13 1.078, C20 1.362
C17: H5 1.090, C6 1.503, H11 1.085, H16 1.089
O18: C6 1.240
C20: O8 1.327, C9 1.490, C14 1.362

Double bonds: C6=O18, C14=C20

SMILES: CC(=O)/C=C(\O)CCN

Atoms in the order of the SMILES: C17, C6, O18, C14, C20, O8, C9, C10, N2

atom  x (Å)   y (Å)   z (Å)
H1    1.923   0.297   -0.760
H2    -1.496  2.175   0.314
H3    -1.787  1.920   -2.241
O4    0.630   1.415   1.323
H5    1.789   -2.143  -0.138
C6    0.954   -0.141  -0.504
H7    1.200   0.737   1.711
H8    -2.762  0.743   -1.385
O9    1.620   -1.124  1.702
C10   0.109   0.907   0.160
H11   0.297   -2.788  1.759
C12   1.210   -1.363  0.344
C13   -1.735  1.057   -1.577
H14   0.494   -0.468  -1.434
C15   0.347   -1.752  1.455
C16   -1.040  1.409   -0.300
H17   -0.510  -1.134  1.692
H18   -1.243  0.254   -2.120

Bonds of each atom but hydrogen, with their lengths:
O4: H7 0.967, C10 1.372
C6: H1 1.094, C10 1.501, C12 1.509, H14 1.088
O9: C12 1.439, C15 1.441
C10: O4 1.372, C6 1.501, C16 1.336
C12: H5 1.084, C6 1.509, O9 1.439, C15 1.460
C13: H3 1.090, H8 1.091, C16 1.496, H18 1.087
C15: O9 1.441, H11 1.081, C12 1.460, H17 1.083
C16: H2 1.082, C10 1.336, C13 1.496

Double bond: C10=C16

SMILES: C/C=C(/O)C[C@@H]1CO1

Atoms in the order of the SMILES: C13, C16, C10, O4, C6, C12, C15, O9

atom  x (Å)   y (Å)   z (Å)
H1    2.382   -3.438  -0.777
H2    1.140   -0.272  2.802
H3    0.664   -1.734  -1.197
H4    -1.081  -0.432  -1.293
F5    3.774   -4.834  0.623
F6    5.025   -3.270  1.412
O7    -2.819  1.260   -1.612
H8    2.865   -1.991  3.221
H9    -4.661  1.783   -2.253
C10   2.381   -1.929  2.258
C11   1.411   -0.968  2.020
C12   -2.056  1.360   -0.505
H13   -2.729  4.841   -0.977
C14   0.770   -0.884  0.780
F15   3.715   -4.357  2.725
C16   2.726   -2.821  1.248
H17   -1.312  4.005   -1.646
C18   1.133   -1.786  -0.225
H19   -4.076  2.705   -0.836
C20   -3.810  2.281   -1.799
H21   -0.358  0.880   1.377
C22   -1.079  0.255   -0.460
C23   -0.252  0.144   0.587
O24   -2.169  2.232   0.321
H25   -1.967  5.433   -2.467
C26   3.808   -3.827  1.500
S27   -3.310  3.564   -2.938
C28   -2.221  4.546   -1.890
C29   2.105   -2.748  0.005

Bonds of each atom but hydrogen, with their lengths:
F5: C26 1.336
F6: C26 1.341
O7: C12 1.348, C20 1.435
C10: H8 1.080, C11 1.386, C16 1.391
C11: H2 1.081, C10 1.386, C14 1.398
C12: O7 1.348, C22 1.476, O24 1.206
C14: C11 1.398, C18 1.398, C23 1.462
F15: C26 1.338
C16: C10 1.391, C26 1.499, C29 1.391
C18: H3 1.080, C14 1.398, C29 1.387
C20: O7 1.435, H9 1.086, H19 1.085, S27 1.787
C22: H4 1.080, C12 1.476, C23 1.339
C23: C14 1.462, H21 1.085, C22 1.339
O24: C12 1.206
C26: F5 1.336, F6 1.341, F15 1.338, C16 1.499
S27: C20 1.787, C28 1.802
C28: H13 1.086, H17 1.086, H25 1.088, S27 1.802
C29: H1 1.079, C16 1.391, C18 1.387

Double bonds: C12=O24, C22=C23
Aromatic bonds: C10:C11, C10:C16, C11:C14, C14:C18, C16:C29, C18:C29

SMILES: CSCOC(=O)/C=C/c1ccc(C(F)(F)F)cc1

Atoms in the order of the SMILES: C28, S27, C20, O7, C12, O24, C22, C23, C14, C18, C29, C16, C26, F6, F15, F5, C10, C11

atom  x (Å)   y (Å)   z (Å)
C1    0.160   2.118   -0.600
C2    -1.100  1.242   -0.547
C3    2.484   -2.927  0.922
H4    -1.508  1.149   -1.554
C5    1.787   -1.773  0.257
O6    -0.029  -0.575  -2.178
H7    2.691   -3.705  0.186
C8    -0.123  -0.845  -1.011
N9    -0.439  4.526   -1.425
H10   0.884   1.669   -1.277
H11   0.603   2.168   0.393
O12   -0.703  -0.054  -0.089
C13   0.432   -2.082  -0.367
H14   3.412   -2.587  1.369
C15   -0.154  3.468   -1.061
C16   -2.132  1.790   0.386
H17   1.840   -3.365  1.684
C18   -2.600  1.165   1.463
H19   -0.237  -2.453  0.410
H20   0.553   -2.858  -1.121
H21   -2.255  0.180   1.738
H22   -2.490  2.778   0.127
H23   -3.345  1.635   2.087
O24   2.263   -0.662  0.208

Bonds of each atom but hydrogen, with their lengths:
C1: C2 1.536, H10 1.088, H11 1.088, C15 1.461
C2: C1 1.536, H4 1.090, O12 1.431, C16 1.495
C3: C5 1.503, H7 1.091, H14 1.085, H17 1.090
C5: C3 1.503, C13 1.523, O24 1.210
O6: C8 1.202
C8: O6 1.202, O12 1.346, C13 1.501
N9: C15 1.155
O12: C2 1.431, C8 1.346
C13: C5 1.523, C8 1.501, H19 1.090, H20 1.089
C15: C1 1.461, N9 1.155
C16: C2 1.495, C18 1.330, H22 1.082
C18: C16 1.330, H21 1.079, H23 1.079
O24: C5 1.210

Double bonds: C5=O24, O6=C8, C16=C18
Triple bond: N9#C15

SMILES: C=C[C@@H](CC#N)OC(=O)CC(C)=O

Atoms in the order of the SMILES: C18, C16, C2, C1, C15, N9, O12, C8, O6, C13, C5, C3, O24